**Calculated reaction thermochemistry (isolated molecules, 298.15 K, ±0.6 kcal/mol)**

reaction	type	reaction enthalpy (kcal/mol)	Gibbs energy of reaction (kcal/mol)
N#Cc1nc(F)no1 + methane (C) ⇌ hydrogen cyanide (C#N) + Cc1nc(F)no1	exchange of groups with methane	-7.9	-8.9